**Computed enthalpies of isomers of C8H13F3O3 (isolated molecules, 298.15 K, ±1 kJ/mol)**

isomer,ΔH relative to the lowest isomer listed (kJ/mol)
CO[C@H]1COCC[C@H]1OCC(F)(F)F,13.6
CO[C@H]1COCC[C@@H]1OCC(F)(F)F,0.0